Vibrations of CS[C@@H]1CCC[C@H]2CCC[C@@H](S(=O)(=O)c3cccnn3)[C@H]21, C15H22N2O2S2 (computed, isolated molecules, harmonic):

Frequencies (harmonic, cm-1): 32, 50, 54, 72, 82, 116, 132, 148, 161, 167, 176, 199, 217, 250, 276, 284, 299, 307, 322, 346, 354, 364, 384, 422, 435, 485, 503, 512, 545, 592, 605, 631, 636, 732, 738, 756, 776, 799, 805, 819, 850, 867, 876, 898, 910, 951, 961, 966, 976, 989, 1000, 1011, 1016, 1020, 1035, 1057, 1061, 1077, 1092, 1097, 1113, 1129, 1144, 1154, 1168, 1172, 1187, 1192, 1221, 1224, 1238, 1250, 1275, 1288, 1299, 1322, 1328, 1336, 1338, 1354, 1360, 1362, 1370, 1380, 1382, 1388, 1391, 1408, 1416, 1418, 1450, 1475, 1485, 1489, 1490, 1493, 1495, 1505, 1507, 1595, 1612, 2980, 3005, 3023, 3024, 3027, 3031, 3034, 3035, 3040, 3054, 3070, 3071, 3076, 3077, 3086, 3090, 3123, 3124, 3136, 3194, 3209, 3224
Zero-point energy: 9.809 eV
Entropy at 298.15 K (vibrations below 60 cm^-1 counted as 60): 598.4 J/(mol K)
Rotational constants (GHz): 0.452, 0.225, 0.192